Bonds broken and formed (calculated, gas phase, 298.15 K, bond dissociation enthalpies in kJ/mol, ±2 kJ/mol):

CC(=O)OCSCCl + hydrogen, [H][H] → methane, C + O=COCSCCl: ΔH -20.7 kJ/mol
  broken: C-C in CC(=O)OCSCCl 396.8, H-H in hydrogen, [H][H] 435.4
  formed: C-H in methane, C 438.0, C-H in O=COCSCCl 414.9

fluorocyclohexane, FC1CCCCC1 + hydrogen fluoride, F → FC1CCC(F)CC1 + hydrogen, [H][H]: ΔH 65.4 kJ/mol
  broken: C-H in fluorocyclohexane, FC1CCCCC1 415.6, F-H in hydrogen fluoride, F 570.3
  formed: C-F in FC1CCC(F)CC1 485.1, H-H in hydrogen, [H][H] 435.4

FC(F)c1nccnn1 + hydrogen chloride, Cl → Clc1nccnn1 + FCF: ΔH 40.8 kJ/mol
  broken: C-C in FC(F)c1nccnn1 425.3, Cl-H in hydrogen chloride, Cl 431.1
  formed: C-Cl in Clc1nccnn1 390.5, C-H in FCF 425.1

CCC(C)CN(C)C + hydrogen fluoride, F → fluoromethane, CF + CC(C)CN(C)C: ΔH 55.9 kJ/mol
  broken: C-C in CCC(C)CN(C)C 372.2, F-H in hydrogen fluoride, F 570.3
  formed: C-F in fluoromethane, CF 461.5, C-H in CC(C)CN(C)C 425.1